Calculated electron affinities of radicals (gas phase, 298.15 K, ±0.8 kcal/mol):

{"radical": "[O]C(=O)C(CC(F)(F)F)Oc1cc(NC(=O)C2(F)CCCN2)[nH]n1", "anion": "O=C([O-])C(CC(F)(F)F)Oc1cc(NC(=O)C2(F)CCCN2)[nH]n1", "electron_affinity_kcal_per_mol": 91.4}
{"radical": "O=C(O)[C](CC(F)(F)F)Oc1cc(NC(=O)C2(F)CCCN2)[nH]n1", "anion": "O=C(O)[C-](CC(F)(F)F)Oc1cc(NC(=O)C2(F)CCCN2)[nH]n1", "electron_affinity_kcal_per_mol": 46.6}
{"radical": "O=C(O)C(CC(F)(F)F)Oc1cc([N]C(=O)C2(F)CCCN2)[nH]n1", "anion": "O=C(O)C(CC(F)(F)F)Oc1cc([N-]C(=O)C2(F)CCCN2)[nH]n1", "electron_affinity_kcal_per_mol": 89.7}